Distorted molecules: calculated positions (Å) and forces (eV/Å, ±0.009); atoms in the order of the SMILES, hydrogens last

## C(/C=C/c1cccs1)=N/c1ccccc1

Energy above the relaxed shape: 1.674 eV

atom  x (Å)   y (Å)   z (Å)   Fx (eV/Å)  Fy (eV/Å)  Fz (eV/Å)
C1    -0.080  2.101   0.282   -1.402     6.812      1.468
C2    0.195   0.849   0.728   1.562      -5.122     -0.809
C3    0.867   0.571   1.894   -1.621     4.009      -1.002
C4    1.255   -0.626  2.427   0.278      -3.009     0.452
C5    1.798   -0.856  3.687   -0.097     -1.179     -1.338
C6    2.069   -2.238  3.894   -0.962     -0.530     -3.260
C7    1.719   -3.063  2.747   0.579      1.471      2.809
S8    1.021   -2.143  1.511   0.283      1.057      0.620
N9    -0.739  2.570   -0.729  0.004      -1.950     -1.772
C10   -1.087  1.563   -1.787  3.454      1.327      1.270
C11   -0.052  1.104   -2.664  0.407      0.577      0.846
C12   -0.362  0.145   -3.633  -1.621     1.023      1.723
C13   -1.648  -0.367  -3.679  -1.937     0.771      1.883
C14   -2.674  0.069   -2.745  3.311      0.170      -1.980
C15   -2.338  1.067   -1.839  -1.840     -1.398     -0.854
H16   0.105   3.057   1.045   0.003      -2.672     -1.496
H17   0.022   0.016   -0.064  0.132      1.202      1.595
H18   0.998   1.492   2.518   0.182      -0.942     -0.320
H19   2.014   -0.026  4.331   0.094      -0.022     0.379
H20   2.590   -2.630  4.706   0.524      -0.595     1.295
H21   1.799   -4.147  2.706   0.021      0.394      -0.118
H22   1.022   1.464   -2.520  -1.769     -0.341     -0.284
H23   0.336   -0.146  -4.327  1.592      -0.739     -1.356
H24   -1.960  -1.104  -4.366  0.067      -0.658     -0.868
H25   -3.661  -0.272  -2.876  -0.928     -0.473     0.143
H26   -3.145  1.352   -1.223  -0.317     0.815      0.971

## CP(C)/C=C/C=N/Cc1ccccc1

Energy above the relaxed shape: 0.378 eV

atom  x (Å)   y (Å)   z (Å)   Fx (eV/Å)  Fy (eV/Å)  Fz (eV/Å)
C1    4.237   -2.907  0.042   -2.167     -0.730     1.187
P2    3.910   -1.817  1.521   -0.305     0.524      -0.566
C3    2.667   -2.789  2.446   -1.227     -0.866     -1.031
C4    2.838   -0.577  0.691   -0.505     0.308      0.430
C5    1.576   -0.203  1.056   1.332      0.504      -1.488
C6    0.869   0.901   0.365   1.484      -0.893     0.222
N7    -0.304  1.200   0.694   -1.128     0.869      0.053
C8    -0.922  2.338   -0.027  0.678      -1.205     0.551
C9    -2.185  1.857   -0.656  -0.257     0.886      -1.217
C10   -2.436  2.218   -1.992  -0.497     -0.576     -0.216
C11   -3.655  1.832   -2.635  1.898      0.335      2.068
C12   -4.596  1.154   -1.901  0.626      -0.106     1.035
C13   -4.338  0.820   -0.542  -0.214     0.286      -1.306
C14   -3.145  1.153   0.071   -0.285     0.178      -0.918
H15   4.782   -3.772  0.431   0.047      0.110      -0.462
H16   3.248   -3.223  -0.402  1.032      0.114      0.458
H17   4.756   -2.360  -0.693  0.910      0.485      -0.738
H18   2.239   -2.240  3.280   0.143      0.144      0.031
H19   3.130   -3.694  2.834   0.158      0.042      0.115
H20   1.805   -3.144  1.789   1.006      0.560      0.668
H21   3.331   0.002   -0.105  -0.205     -0.279     0.273
H22   1.043   -0.684  1.832   -0.461     -0.434     0.674
H23   1.435   1.433   -0.416  -0.090     -0.048     0.054
H24   -1.134  3.076   0.742   0.003      0.305      -0.094
H25   -0.226  2.725   -0.784  -0.222     0.195      0.150
H26   -1.655  2.747   -2.562  -0.513     -0.241     0.348
H27   -3.789  2.079   -3.639  -0.348     0.305      -1.413
H28   -5.498  0.874   -2.387  -0.706     -0.288     -0.040
H29   -5.104  0.297   -0.018  -0.317     -0.332     0.441
H30   -2.945  0.865   1.071   0.128      -0.153     0.732

## OCC[C@@H](O)CO

Energy above the relaxed shape: 0.322 eV

atom  x (Å)   y (Å)   z (Å)   Fx (eV/Å)  Fy (eV/Å)  Fz (eV/Å)
O1    -0.577  -1.622  -0.890  0.007      -0.012     -0.010
C2    0.023   -1.547  0.412   -0.181     -0.365     0.173
C3    -0.442  -0.289  1.110   0.192      -0.925     -0.405
C4    0.171   0.957   0.532   -2.013     3.726      3.551
O5    1.551   1.022   0.677   0.574      -0.520     -0.729
C6    -0.285  1.441   -0.808  0.171      -0.447     -0.627
O7    0.455   0.743   -1.793  0.084      -0.014     -0.596
H8    -0.371  -2.479  -1.269  -0.009     0.035      0.017
H9    -0.283  -2.416  0.997   0.033      -0.065     -0.031
H10   1.111   -1.549  0.328   0.019      0.004      0.007
H11   -1.532  -0.246  1.084   0.043      0.104      -0.066
H12   -0.144  -0.379  2.156   0.056      0.122      -0.068
H13   -0.217  1.813   1.283   0.515      -1.577     -1.416
H14   1.856   0.846   -0.221  0.465      -0.011     0.007
H15   -0.054  2.496   -0.949  0.052      -0.053     0.155
H16   -1.360  1.299   -0.939  0.001      -0.005     0.069
H17   0.131   -0.168  -1.773  -0.009     0.001      -0.030

## FC(F)C=C=CCC(F)F

Energy above the relaxed shape: 1.849 eV

atom  x (Å)   y (Å)   z (Å)   Fx (eV/Å)  Fy (eV/Å)  Fz (eV/Å)
F1    2.465   0.783   -2.804  -0.114     -2.134     0.430
C2    2.035   -0.456  -2.314  -2.340     0.247      1.702
F3    1.969   -1.408  -3.272  1.503      0.318      -0.560
C4    0.558   -0.347  -1.940  -0.966     1.631      -0.477
C5    -0.021  -0.413  -0.769  0.946      -0.955     1.845
C6    -0.324  -0.674  0.508   2.496      4.367      -2.146
C7    -0.272  0.311   1.593   -3.619     6.209      -1.234
C8    -1.848  0.747   1.956   3.905      -1.536     -1.042
F9    -2.288  -0.381  2.531   -1.596     -0.160     0.328
F10   -1.780  1.717   2.863   -0.490     0.532      0.547
H11   2.585   -0.812  -1.396  0.252      0.622      -1.447
H12   -0.107  -0.026  -2.752  0.542      -0.177     -0.069
H13   -0.566  -1.565  0.815   -1.420     -5.030     1.088
H14   0.011   1.400   1.285   0.312      -1.999     -0.274
H15   0.133   0.299   2.570   0.753      -1.535     0.778
H16   -2.407  1.080   1.068   -0.167     -0.400     0.531

## O/C=C\C[C@@H]1CO1

Energy above the relaxed shape: 0.263 eV

atom  x (Å)   y (Å)   z (Å)   Fx (eV/Å)  Fy (eV/Å)  Fz (eV/Å)
O1    -2.160  0.597   -0.322  -0.953     -0.400     -0.811
C2    -1.522  1.390   0.526   -2.322     0.932      0.752
C3    -0.242  1.437   0.740   2.627      0.173      0.617
C4    0.770   0.622   -0.040  0.288      -0.729     1.041
C5    0.707   -0.897  0.231   -0.385     2.927      3.314
C6    0.911   -1.813  -0.794  0.761      -2.141     -2.063
O7    -0.423  -1.543  -0.359  -0.233     -0.196     -0.167
H8    -1.603  -0.130  -0.618  0.257      -0.208     -0.021
H9    -2.228  2.049   1.064   0.546      -0.431     -0.335
H10   0.122   2.111   1.522   -0.154     -0.269     -0.443
H11   0.663   0.757   -1.103  -0.113     0.170      -0.529
H12   1.771   0.967   0.248   -0.110     -0.104     -0.194
H13   0.842   -1.147  1.324   0.015      0.016      -1.385
H14   1.266   -2.823  -0.605  -0.146     0.122      0.149
H15   1.153   -1.468  -1.795  -0.078     0.138      0.076

## CC(=O)Oc1ccc(CCl)o1

Energy above the relaxed shape: 0.342 eV

atom  x (Å)   y (Å)   z (Å)   Fx (eV/Å)  Fy (eV/Å)  Fz (eV/Å)
C1    -1.955  2.959   -1.086  0.971      -0.009     0.343
C2    -0.910  1.902   -1.256  1.138      -0.269     -2.357
O3    -0.197  1.788   -2.248  -1.072     0.075      1.927
O4    -0.875  1.035   -0.200  -1.315     1.855      -0.153
C5    -0.014  0.048   -0.148  2.101      -1.503     -0.746
C6    0.951   -0.469  -0.994  -0.404     -0.738     1.304
C7    1.484   -1.636  -0.273  -3.013     2.795      1.073
C8    0.795   -1.697  0.912   0.181      1.585      -0.364
C9    0.926   -2.524  2.100   -0.748     -0.778     0.400
Cl10  1.760   -1.788  3.526   -0.027     0.035      -0.395
O11   -0.116  -0.604  1.021   1.062      -1.604     -0.670
H12   -1.760  3.454   -0.144  -0.127     0.250      0.207
H13   -1.918  3.661   -1.904  0.131      0.005      -0.116
H14   -2.912  2.506   -1.035  -0.924     -0.424     0.099
H15   1.240   -0.120  -1.964  -0.128     0.092      -0.023
H16   2.239   -2.246  -0.589  1.661      -1.502     -0.641
H17   1.455   -3.430  1.829   0.205      0.002      0.121
H18   -0.065  -2.817  2.469   0.307      0.132      -0.009